## Calculated geometry (gas phase, Å, at the energy minimum)

### C(=C/[C@@H]1CCC[C@@H]2CC[C@H]21)/c1ccncn1, C14H18N2

Rotational constants (GHz): 1.049, 0.273, 0.257

34
C14H18N2
C -2.581 -2.899 1.277
N -3.114 -2.389 -1.334
C 0.974 1.614 1.980
C -1.262 0.685 -1.080
H -2.397 -3.131 2.318
C -3.362 -3.549 -0.732
C -2.274 -1.651 0.763
H -0.057 -0.457 0.267
C -2.279 -0.163 -1.287
H 1.035 0.664 2.518
H 3.138 1.779 1.989
H 4.192 0.051 -0.971
C 3.304 0.673 -1.050
C 2.060 0.098 -1.794
H 1.163 1.932 -1.144
C 2.320 1.848 1.271
H 0.800 2.386 2.731
H -3.815 -4.317 -1.344
H 1.943 0.312 -2.853
C 2.387 0.803 0.185
C 1.212 0.897 -0.783
H -2.977 0.043 -2.088
C -0.114 0.559 -0.132
H 2.344 -0.188 0.653
H 1.973 -0.976 -1.625
H 3.574 1.649 -1.452
H -1.233 1.572 -1.708
H 2.348 2.849 0.831
N -3.119 -3.872 0.538
C -2.541 -1.429 -0.589
C -0.240 1.568 1.035
H -1.139 1.351 1.616
H -1.872 -0.874 1.394
H -0.392 2.560 0.598

### C(=C/[C@@H]1CCC[C@@H]2CCCC[C@H]21)/c1ccc2cn[nH]c2c1, C19H24N2

Rotational constants (GHz): 0.565, 0.154, 0.143

45
C19H24N2
C 0.506 -0.138 -1.792
C 1.963 0.578 0.110
C -0.255 1.186 -1.773
H 2.765 0.865 -0.566
N -2.183 2.159 5.573
H -1.355 3.797 4.690
H -2.539 0.153 5.959
H -2.584 0.314 -3.033
H -1.233 -1.359 -1.636
C 1.058 -0.499 -0.403
C -1.019 0.643 4.358
N -1.360 2.796 4.707
H -1.379 2.473 -3.092
C 0.904 -2.954 -0.984
H 2.675 -1.736 -1.094
H -0.115 -0.829 -4.413
C 1.879 1.240 1.271
H 1.001 -1.116 2.308
H -1.074 1.106 -1.049
H 2.169 -2.091 0.546
H 2.589 2.041 1.448
H 0.610 3.145 2.645
H -0.681 -1.478 4.065
C 0.510 -0.268 2.763
H 0.199 -0.599 0.268
C -0.633 1.931 3.948
H 1.181 -2.522 -3.072
H -0.313 -3.377 -2.722
C 0.880 1.036 2.338
C -1.706 0.418 -3.678
H 0.007 1.702 -3.841
C 0.321 2.147 2.949
C 0.355 -2.592 -2.357
H 0.071 -3.109 -0.292
H -1.592 -1.710 -4.055
C -0.946 -0.902 -3.703
H 1.361 -0.035 -2.478
C 1.796 -1.841 -0.450
H 1.459 -3.893 -1.028
C -0.423 -0.476 3.754
C -0.821 1.537 -3.144
H 0.397 1.985 -1.417
C -1.988 0.870 5.375
C -0.386 -1.261 -2.330
H -2.073 0.664 -4.675

### C(=C/[C@@H]1CCC[C@H]2CCCC[C@H]21)/c1ccc2cn[nH]c2c1, C19H24N2

Rotational constants (GHz): 0.733, 0.142, 0.128

45
C19H24N2
H 0.660 -3.309 2.688
C -1.783 1.842 -0.899
H 3.511 -1.688 0.470
C 1.615 -3.417 -0.638
H 0.648 -3.711 -1.058
C -2.443 3.045 -1.107
C 0.615 -3.035 1.633
H 3.919 -2.016 -1.201
C 1.802 -1.913 -0.844
H 2.381 -3.959 -1.198
C 0.826 -1.534 1.466
H -1.704 0.029 0.269
C 3.389 0.041 -0.797
H 2.642 -3.638 1.249
H -0.387 -3.297 1.279
C -3.470 3.388 -0.223
N -5.154 4.416 0.873
H 0.321 0.886 0.573
H 1.786 -1.255 1.907
C 1.648 -3.821 0.833
C 3.233 -1.456 -0.561
H 3.239 0.255 -1.859
C 0.937 0.398 -0.185
C -2.191 0.986 0.160
C 0.459 0.852 -1.533
H -5.504 2.985 2.334
H 1.135 0.689 -2.366
H 2.485 1.901 -0.159
H 2.638 0.694 1.101
H 1.464 -4.893 0.926
H -3.509 0.650 1.811
C -4.919 3.266 1.475
H 0.060 -0.978 2.014
H -0.838 1.802 -2.846
C -3.863 2.555 0.839
H 4.405 0.361 -0.559
H -4.282 5.291 -0.745
C 0.779 -1.127 -0.007
H 1.602 -1.695 -1.899
C -0.692 1.480 -1.820
N -4.276 4.483 -0.155
C -3.211 1.325 1.020
C 2.393 0.833 0.045
H -0.214 -1.403 -0.382
H -2.154 3.695 -1.922

### C(=C/[C@@H]1CCC[C@H]2CCSC[C@@H]2C1)/c1cn[nH]c1, C15H22N2S

Rotational constants (GHz): 0.559, 0.237, 0.179

40
C15H22N2S
S -2.637 2.553 -0.571
H -3.410 -0.242 0.179
H 0.857 -2.904 -0.692
C -3.715 1.298 -1.292
H -0.296 2.499 -0.655
C 3.123 0.927 1.631
C 0.474 -2.377 0.189
H -1.072 0.381 0.411
H 1.228 0.829 -0.910
H 0.799 -0.523 1.182
C -3.324 -0.120 -0.904
H -4.035 -0.810 -1.367
C -1.058 1.859 -1.103
H -1.851 -0.272 -2.431
C 1.961 1.669 1.785
H 0.839 -2.926 1.060
C 2.583 -1.070 0.196
H -1.347 -3.473 0.333
H 5.075 1.323 2.662
C 3.435 -0.235 0.809
C -1.909 -0.488 -1.356
H -4.720 1.540 -0.946
N 3.510 2.619 3.114
H 0.986 1.595 1.338
H 4.495 -0.436 0.706
H 3.006 -1.884 -0.383
H 1.628 3.368 3.000
H -0.969 -2.332 -1.975
H -0.962 1.947 -2.189
C -0.872 0.408 -0.666
N 2.244 2.650 2.669
C -1.644 -1.992 -1.186
H 0.691 -0.534 -1.860
C -1.053 -2.437 0.155
H -2.588 -2.514 -1.357
C 1.086 -0.978 0.228
H -3.703 1.405 -2.379
C 4.045 1.582 2.485
H -1.476 -1.857 0.979
C 0.576 -0.047 -0.887